Distorted molecules, calculated positions (Å), relaxed positions (Å), forces (eV/Å, ±0.009) and work on the way back, half of force times distance (eV). Atoms in the order of the SMILES, hydrogens last

**CCC(=C=O)CC#N**

atom  x (Å)   y (Å)   z (Å)   x0 (Å)  y0 (Å)  z0 (Å)  Fx (eV/Å)  Fy (eV/Å)  Fz (eV/Å)  work (eV)
C1    -1.516  -0.365  1.407   -1.515  -0.388  1.409   1.039      -0.839     0.711      0.011
C2    -0.139  -0.609  0.735   -0.161  -0.582  0.744   -0.645     2.403      1.447      0.046
C3    0.171   0.529   -0.220  0.196   0.516   -0.225  1.574      -1.368     -0.119     0.029
C4    -0.601  1.549   -0.429  -0.607  1.537   -0.432  -0.921     0.754      -0.277     -0.001
O5    -1.313  2.448   -0.648  -1.316  2.445   -0.605  0.208      -0.077     0.132      0.003
C6    1.466   0.419   -1.028  1.487   0.436   -1.004  0.833      0.959      1.512      0.035
C7    1.514   -0.760  -1.856  1.521   -0.755  -1.864  -0.069     -2.201     -1.748     0.001
N8    1.535   -1.721  -2.533  1.532   -1.706  -2.519  -0.025     1.700      1.264      0.022
H9    -2.310  -0.350  0.701   -2.314  -0.361  0.667   -0.620     -0.065     -0.729     0.014
H10   -1.699  -1.186  2.108   -1.724  -1.204  2.096   -0.133     0.152      -0.089     0.001
H11   -1.573  0.560   1.979   -1.547  0.544   1.974   0.306      0.051      -0.066     0.004
H12   -0.129  -1.511  0.194   -0.147  -1.532  0.203   -0.014     -1.244     -0.601     0.010
H13   0.640   -0.642  1.532   0.622   -0.642  1.504   -0.396     -0.068     -0.618     0.012
H14   1.642   1.314   -1.621  1.635   1.315   -1.627  -0.123     -0.073     -0.226     0.001
H15   2.362   0.384   -0.331  2.336   0.376   -0.320  -1.017     -0.086     -0.594     0.010

Sum of the work: 0.198 eV. Energy above the relaxed shape: 0.197 eV

**COC(=O)/C=C\[C@H](C=O)N(C)C**

atom  x (Å)   y (Å)   z (Å)   x0 (Å)  y0 (Å)  z0 (Å)  Fx (eV/Å)  Fy (eV/Å)  Fz (eV/Å)  work (eV)
C1    -3.977  0.803   -1.193  -3.986  0.795   -1.113  -2.947     6.336      1.915      0.065
O2    -3.022  1.385   -0.318  -2.975  1.256   -0.211  2.638      -2.341     1.585      0.298
C3    -1.986  0.453   0.042   -1.912  0.440   -0.106  -1.759     -3.522     -5.613     0.373
O4    -1.892  -0.691  -0.636  -1.812  -0.591  -0.728  -0.616     5.148      3.613      0.067
C5    -1.037  0.997   0.928   -0.942  1.000   0.861   5.919      3.001      4.596      0.132
C6    0.298   0.552   1.336   0.202   0.417   1.234   -16.116    -10.664    -14.508    2.233
C7    0.766   -0.920  0.768   0.781   -0.870  0.716   0.217      3.426      -1.529     0.127
C8    1.399   -1.719  1.755   1.341   -1.709  1.846   -1.998     -2.453     9.735      0.489
O9    1.048   -1.473  3.183   1.187   -1.470  3.018   2.406      -1.194     -7.982     0.824
N10   1.853   -0.591  -0.230  1.841   -0.708  -0.278  -0.638     -3.303     -0.391     0.206
C11   1.399   -0.181  -1.452  1.333   -0.278  -1.570  -3.523     -5.128     -0.849     0.415
C12   3.036   0.130   0.067   2.916   0.165   0.171   -3.016     3.129      4.590      0.474
H13   -3.619  0.738   -2.138  -3.582  0.704   -2.118  0.993      -0.551     -2.749     0.000
H14   -4.871  1.753   -1.155  -4.768  1.544   -1.080  2.428      -2.923     -0.451     0.414
H15   -4.423  -0.013  -0.791  -4.364  -0.172  -0.793  -1.017     -2.613     0.932      0.177
H16   -1.140  2.058   1.449   -1.230  1.947   1.297   -0.825     -2.193     -1.620     0.282
H17   0.841   0.867   1.895   0.795   0.930   1.982   11.027     7.605      11.796     0.499
H18   -0.131  -1.579  0.333   -0.003  -1.467  0.246   1.953      1.816      0.367      0.211
H19   1.797   -2.804  1.557   1.919   -2.585  1.503   -0.303     2.422      0.194      0.241
H20   0.752   -0.991  -1.878  0.559   -0.961  -1.907  -0.448     0.727      0.609      0.045
H21   0.968   0.683   -1.684  0.910   0.737   -1.541  -2.439     4.348      0.551      0.228
H22   2.018   -0.227  -2.213  2.154   -0.283  -2.286  4.597      -0.338     -3.048     0.433
H23   2.549   1.147   0.048   2.619   1.220   0.228   1.550      0.479      0.024      0.074
H24   3.127   0.027   1.208   3.269   -0.149  1.154   1.414      -0.141     -1.674     0.158
H25   3.846   0.190   -0.628  3.747   0.086   -0.528  0.504      -1.073     -0.094     0.026

Sum of the work: 8.491 eV. Energy above the relaxed shape: 8.779 eV

**CC(C)COC(=O)C[S@](C)=O**

atom  x (Å)   y (Å)   z (Å)   x0 (Å)  y0 (Å)  z0 (Å)  Fx (eV/Å)  Fy (eV/Å)  Fz (eV/Å)  work (eV)
C1    -2.600  -1.194  -1.437  -2.600  -1.194  -1.437  -0.033     0.007      0.058      0.000
C2    -1.354  -0.917  -0.604  -1.354  -0.917  -0.604  0.060      0.002      -0.001     0.000
C3    -0.798  -2.192  0.013   -0.798  -2.192  0.013   -0.051     -0.036     0.027      0.000
C4    -1.706  0.104   0.463   -1.706  0.104   0.463   -0.338     -0.103     -0.201     0.000
O5    -0.561  0.450   1.272   -0.561  0.450   1.272   0.724      1.072      -0.967     0.000
C6    0.259   1.358   0.751   0.259   1.358   0.751   -1.478     3.048      -5.626     0.000
O7    0.039   2.068   -0.493  0.077   1.948   -0.287  1.280      -4.290     7.373      1.041
C8    1.478   1.541   1.614   1.478   1.541   1.614   -0.348     0.327      -0.608     0.000
S9    2.874   0.560   0.961   2.874   0.560   0.961   0.090      -0.041     -0.155     0.000
C10   3.144   1.496   -0.545  3.144   1.496   -0.545  0.041      -0.030     0.028      0.000
O11   2.327   -0.753  0.553   2.327   -0.753  0.553   0.003      -0.002     0.044      0.000
H12   -2.376  -1.908  -2.228  -2.376  -1.908  -2.228  0.007      0.000      0.004      0.000
H13   -2.986  -0.286  -1.899  -2.986  -0.286  -1.899  0.006      0.010      -0.004     0.000
H14   -3.391  -1.624  -0.817  -3.391  -1.624  -0.817  0.010      0.003      -0.015     0.000
H15   -0.593  -0.471  -1.248  -0.593  -0.471  -1.248  -0.001     0.029      0.017      0.000
H16   -1.537  -2.647  0.678   -1.537  -2.647  0.678   0.019      0.007      -0.015     0.000
H17   0.111   -1.993  0.577   0.111   -1.993  0.577   0.022      -0.005     0.001      0.000
H18   -0.560  -2.916  -0.766  -0.560  -2.916  -0.766  0.008      0.004      0.001      0.000
H19   -2.422  -0.311  1.171   -2.422  -0.311  1.171   0.035      -0.011     0.026      0.000
H20   -2.108  1.014   0.021   -2.108  1.014   0.021   0.082      0.021      0.017      0.000
H21   1.304   1.170   2.620   1.304   1.170   2.620   -0.103     -0.031     -0.034     0.000
H22   1.784   2.584   1.631   1.784   2.584   1.631   0.030      0.005      -0.014     0.000
H23   2.227   1.521   -1.128  2.227   1.521   -1.128  -0.067     0.022      0.017      0.000
H24   3.474   2.502   -0.290  3.474   2.502   -0.290  -0.006     0.000      0.009      0.000
H25   3.932   0.967   -1.076  3.932   0.967   -1.076  0.011      -0.007     0.015      0.000

Sum of the work: 1.041 eV. Energy above the relaxed shape: 1.373 eV

**C=C[C@H](OC/C=C/C(N)=O)c1ccc(Cl)cc1**

atom  x (Å)   y (Å)   z (Å)   x0 (Å)  y0 (Å)  z0 (Å)  Fx (eV/Å)  Fy (eV/Å)  Fz (eV/Å)  work (eV)
C1    -0.749  -2.831  0.680   -0.770  -2.821  0.700   -0.019     -0.277     0.172      0.001
C2    -1.211  -1.701  0.151   -1.238  -1.691  0.177   -0.329     0.335      0.004      0.006
C3    -0.481  -0.377  0.120   -0.490  -0.390  0.151   -0.394     -1.128     1.415      0.031
O4    0.743   -0.601  0.759   0.763   -0.576  0.781   1.563      0.905      0.218      0.029
C5    1.700   0.457   0.485   1.687   0.447   0.475   -1.584     -0.551     -0.810     0.017
C6    2.364   0.252   -0.833  2.376   0.250   -0.838  0.762      -0.204     -0.626     0.006
C7    2.294   -0.839  -1.611  2.251   -0.834  -1.601  -1.818     -0.671     1.414      0.044
C8    2.989   -0.965  -2.890  2.999   -0.928  -2.884  1.076      2.567      0.863      0.055
N9    2.788   -2.068  -3.561  2.794   -2.086  -3.570  0.658      -2.078     -2.712     0.033
O10   3.717   -0.067  -3.290  3.727   -0.047  -3.301  0.189      0.056      -0.304     0.003
C11   -1.272  0.678   0.853   -1.292  0.703   0.828   -1.310     1.836      -1.284     0.052
C12   -1.938  1.689   0.068   -1.935  1.685   0.084   0.370      -0.620     1.109      0.011
C13   -2.704  2.687   0.678   -2.696  2.671   0.707   0.418      -0.831     1.472      0.030
C14   -2.782  2.634   2.083   -2.798  2.665   2.090   -0.552     1.130      0.373      0.023
Cl15  -3.742  3.933   2.913   -3.741  3.884   2.879   0.761      -1.093     -0.647     0.038
C16   -2.128  1.683   2.885   -2.154  1.697   2.855   -1.087     1.182      -1.739     0.048
C17   -1.410  0.715   2.248   -1.409  0.717   2.218   0.492      -0.225     -1.660     0.025
H18   0.229   -2.851  1.163   0.213   -2.863  1.146   -0.288     -0.145     -0.262     0.005
H19   -1.371  -3.735  0.668   -1.370  -3.719  0.696   0.395      0.462      0.075      0.005
H20   -2.218  -1.643  -0.236  -2.231  -1.652  -0.257  -0.086     -0.150     -0.200     0.003
H21   -0.334  -0.109  -0.905  -0.338  -0.099  -0.897  0.072      0.464      -0.804     -0.001
H22   2.443   0.452   1.252   2.429   0.445   1.275   0.348      -0.075     0.682      0.006
H23   1.177   1.435   0.495   1.200   1.428   0.496   0.292      -0.369     0.087      0.005
H24   3.046   1.037   -1.154  3.031   1.043   -1.181  -0.110     0.011      -0.034     0.001
H25   1.602   -1.663  -1.308  1.614   -1.656  -1.296  0.672      0.674      -0.189     0.005
H26   3.336   -2.244  -4.426  3.315   -2.233  -4.414  -0.757     0.410      1.227      0.018
H27   2.269   -2.822  -3.191  2.257   -2.837  -3.185  -0.425     -0.531     0.328      0.008
H28   -1.861  1.714   -1.008  -1.841  1.690   -0.995  0.190      -0.232     -0.120     0.004
H29   -3.213  3.468   0.145   -3.198  3.435   0.132   -0.032     0.047      -0.171     0.000
H30   -2.250  1.689   3.922   -2.248  1.716   3.931   -0.088     0.119      1.318      0.007
H31   -0.901  -0.012  2.800   -0.906  -0.045  2.798   0.622      -1.021     0.802      0.014

Sum of the work: 0.534 eV. Energy above the relaxed shape: 0.537 eV